Conformers of Fc1ccc(/C(=C/C2CCC2)C2CC2)cc1, calculated (isolated molecules, atoms numbered as in the SMILES, hydrogens last, from a machine-learned potential, ±0.1 kcal/mol):

conformer: shape | relative energy (kcal/mol)
- 1: C4-C5-C6-C7 33°; C6-C7-C8-C9 124°; C5-C6-C12-C13 51° | 0.00
- 2: C4-C5-C6-C7 35°; C6-C7-C8-C9 -58°; C5-C6-C12-C13 116° | 1.10
- 3: C4-C5-C6-C7 33°; C6-C7-C8-C9 122°; C5-C6-C12-C13 122° | 1.17